Geometry and vibrations (computed, isolated molecules, Å, at the energy minimum):

**COc1cccnc1OC(C)=O, C8H9NO3**

Vibrational wavenumbers, cm⁻¹: 54, 60, 88, 97, 104, 188, 237, 260, 330, 340, 358, 485, 528, 549, 568, 587, 610, 671, 753, 801, 804, 869, 921, 939, 982, 1030, 1065, 1070, 1097, 1145, 1183, 1212, 1217, 1249, 1273, 1313, 1348, 1409, 1470, 1481, 1487, 1493, 1504, 1507, 1517, 1630, 1644, 1828, 3025, 3067, 3096, 3143, 3166, 3183, 3194, 3210, 3224
Zero-point energy: 429 kJ/mol
Entropy at 298.15 K (vibrations below 60 cm^-1 counted as 60): 443.9 J/(mol K)
Rotational constants (GHz): 1.413, 0.829, 0.583

21
COc1cccnc1OC(C)=O
H 1.8422 -0.0844 -2.6662
H 0.2932 3.8684 -0.7540
H -0.7060 -3.4026 2.4569
C -0.8917 0.4244 0.2274
O -1.3827 -0.8218 0.5631
H -2.2989 -2.7643 1.9673
C 2.0018 -0.5909 -1.7129
C -0.6457 -1.5279 1.4703
H -1.2216 -3.4369 0.7520
N -1.5662 1.4556 0.6602
H -1.7170 3.5109 0.6679
C 0.6879 1.7603 -0.9507
C 0.2447 0.4978 -0.5951
H 2.3127 -1.6137 -1.8928
H 2.7714 -0.0682 -1.1433
O 0.7974 -0.6746 -0.9719
C -1.2550 -2.8768 1.6844
O 0.3353 -1.0929 2.0014
C -0.0235 2.8701 -0.4909
H 1.5596 1.8910 -1.5728
C -1.1379 2.6766 0.2996

**COc1ncccc1Br, C6H6BrNO**

Vibrational wavenumbers, cm⁻¹: 112, 127, 154, 199, 278, 281, 328, 447, 501, 566, 612, 687, 771, 800, 847, 957, 986, 1041, 1066, 1097, 1142, 1185, 1211, 1272, 1286, 1346, 1447, 1476, 1495, 1509, 1512, 1606, 1633, 3059, 3140, 3174, 3186, 3205, 3222
Zero-point energy: 293 kJ/mol
Entropy at 298.15 K (vibrations below 60 cm^-1 counted as 60): 381.6 J/(mol K)
Rotational constants (GHz): 1.664, 0.940, 0.603

15
COc1ncccc1Br
C 2.1344 -0.0156 0.8077
H -3.1751 0.2994 -1.6707
C -0.1036 -0.7297 1.2348
C 1.6730 0.5554 -0.3603
H 1.5205 -1.1404 2.5524
H 3.1766 0.0479 1.0801
Br -1.3863 -1.6058 2.2915
C -0.4764 -0.1152 0.0252
H 2.3455 1.0774 -1.0272
C -2.1076 0.4545 -1.5624
H -1.8747 1.5159 -1.5256
O -1.7644 -0.1801 -0.3309
H -1.5671 0.0030 -2.3907
C 1.2155 -0.6761 1.6260
N 0.3895 0.5094 -0.7498

**COc1ncccc1C#N, C7H6N2O**

Vibrational wavenumbers, cm⁻¹: 112, 118, 129, 187, 248, 254, 396, 425, 466, 513, 584, 590, 621, 750, 787, 810, 865, 976, 996, 1055, 1084, 1126, 1185, 1203, 1213, 1285, 1297, 1349, 1449, 1488, 1497, 1509, 1517, 1625, 1638, 2284, 3064, 3146, 3180, 3186, 3207, 3227
Zero-point energy: 315 kJ/mol
Entropy at 298.15 K (vibrations below 60 cm^-1 counted as 60): 381.5 J/(mol K)
Rotational constants (GHz): 1.667, 1.535, 0.803

16
COc1ncccc1C#N
H 2.4946 1.2843 -0.8790
C 2.1307 0.5367 -1.5790
C 0.4046 -0.4938 1.8571
H 2.5913 -0.4207 -1.3499
C -1.2185 0.0098 -0.2612
C -0.9615 -0.6065 2.0376
C -2.0233 0.2924 -1.4084
H -2.8645 -0.4164 1.0312
N 0.9796 -0.1499 0.6948
C 0.1885 0.0931 -0.3320
H 1.0863 -0.6856 2.6747
O 0.7064 0.4381 -1.5117
H -1.3684 -0.8847 2.9971
N -2.6986 0.5193 -2.3212
H 2.3425 0.8308 -2.6002
C -1.7896 -0.3468 0.9499

**COc1ncccc1C(=O)O, C7H7NO3**

Vibrational wavenumbers, cm⁻¹: 64, 100, 121, 195, 214, 268, 284, 395, 405, 436, 550, 551, 637, 659, 694, 744, 774, 795, 838, 864, 989, 1014, 1052, 1079, 1115, 1146, 1186, 1212, 1250, 1283, 1298, 1340, 1437, 1449, 1490, 1493, 1506, 1513, 1629, 1643, 1817, 3070, 3158, 3181, 3186, 3212, 3226, 3647
Zero-point energy: 360 kJ/mol
Entropy at 298.15 K (vibrations below 60 cm^-1 counted as 60): 401.3 J/(mol K)
Rotational constants (GHz): 1.474, 1.171, 0.655

18
COc1ncccc1C(=O)O
C -0.7111 -1.3399 1.6196
C -0.2594 0.2436 0.0522
H -1.5960 2.3566 1.0073
N -1.0270 -0.1755 1.0372
C -1.7253 2.1117 -0.0427
O 2.6988 -0.6852 -1.8999
H 2.0265 -2.2016 -0.1552
O 1.4847 1.1455 -2.1523
H 0.5856 -3.0423 1.7408
H -2.6129 1.4972 -0.1613
C 0.8665 -0.4509 -0.4295
H -1.7941 3.0108 -0.6443
H 0.7001 1.5398 -1.7409
H -1.3645 -1.6534 2.4226
C 1.1664 -1.6510 0.1967
C 0.3716 -2.1112 1.2398
C 1.7633 -0.0155 -1.5517
O -0.5733 1.4213 -0.5383

**COc1ncccc1C(C)(C)C, C10H15NO**

Vibrational wavenumbers, cm⁻¹: 73, 101, 111, 186, 194, 217, 247, 265, 284, 302, 343, 353, 354, 400, 405, 523, 531, 545, 588, 627, 709, 795, 810, 830, 876, 949, 955, 961, 965, 987, 1045, 1058, 1059, 1084, 1128, 1153, 1184, 1209, 1235, 1245, 1286, 1291, 1319, 1335, 1396, 1398, 1426, 1444, 1485, 1486, 1492, 1494, 1500, 1501, 1511, 1516, 1517, 1534, 1627, 1636, 3028, 3031, 3035, 3056, 3098, 3100, 3107, 3110, 3136, 3148, 3150, 3162, 3180, 3206, 3221
Zero-point energy: 615 kJ/mol
Entropy at 298.15 K (vibrations below 60 cm^-1 counted as 60): 442.5 J/(mol K)
Rotational constants (GHz): 1.248, 0.900, 0.593

27
COc1ncccc1C(C)(C)C
H -1.7294 3.2561 -0.1989
C 0.1068 -0.5091 -2.1052
H -0.1746 3.7835 -0.9037
H 1.7117 -2.5610 -1.5086
H -0.0979 0.5505 -2.2273
H 1.5241 -2.5946 0.2423
C -1.9030 0.4457 2.3953
H -0.8279 -1.0599 -2.2178
H 0.1318 -2.9027 -0.8098
H -1.9373 -1.5890 3.0582
N -1.4492 1.3533 1.5175
H -0.3530 3.5772 0.8621
H 2.5492 -0.2962 0.3469
C 0.7427 -0.8083 -0.7417
C -0.6953 -1.2930 1.3126
C -0.6375 0.9450 0.5627
C 1.0377 -2.3073 -0.6906
H -2.5647 0.8219 3.1639
C -1.5560 -0.8839 2.3349
C -0.2004 -0.3931 0.3834
C -0.6462 3.2046 -0.1163
H 0.7842 -0.8251 -2.9001
H -0.4142 -2.3334 1.2532
H 1.9496 1.0080 -0.6854
C 2.0798 -0.0678 -0.6109
O -0.1856 1.8700 -0.3119
H 2.7548 -0.3913 -1.4048

**COc1ncccc1C1CC1, C9H11NO**

Vibrational wavenumbers, cm⁻¹: 43, 109, 126, 166, 200, 250, 252, 346, 371, 484, 506, 574, 582, 620, 736, 786, 801, 804, 833, 850, 921, 926, 954, 983, 1051, 1063, 1067, 1075, 1101, 1124, 1144, 1183, 1186, 1209, 1210, 1233, 1287, 1316, 1344, 1403, 1459, 1478, 1492, 1493, 1503, 1511, 1521, 1633, 1643, 3055, 3134, 3143, 3146, 3164, 3175, 3182, 3214, 3216, 3229, 3244
Zero-point energy: 484 kJ/mol
Entropy at 298.15 K (vibrations below 60 cm^-1 counted as 60): 407.9 J/(mol K)
Rotational constants (GHz): 1.605, 0.979, 0.641

22
COc1ncccc1C1CC1
H 1.3869 -2.2174 -1.5281
H 2.1876 -1.9242 0.8303
C 0.3236 -0.1236 -0.0936
H 0.6255 3.6502 -0.6668
H -2.6009 2.0078 1.5642
N -0.6012 2.1115 -0.0610
C 0.7617 -2.5929 -0.7312
C 0.1057 -1.5668 0.1596
H 2.5805 2.1869 -1.1435
H -3.7527 0.6931 1.1957
C -0.7070 0.8130 0.1378
H -0.8786 -1.8115 0.5237
H 1.0010 -3.1846 1.3972
C 1.2394 -2.4183 0.6761
C 1.5169 0.3964 -0.5620
C 1.6544 1.7684 -0.7794
H -3.1739 1.7860 -0.0932
O -1.8766 0.3184 0.5971
H 2.3511 -0.2643 -0.7609
H 0.1954 -3.4788 -0.9739
C -2.9109 1.2702 0.8275
C 0.5721 2.5806 -0.5155